## Acidities, computed (gas phase, 298.15 K, from a machine-learned potential, ±0.6 kcal/mol)

### O=C(O)c1cccc(OP(=O)(O)O)c1

{"ion_formed": "O=C(O)c1cccc(OP(=O)([O-])O)c1", "atom": "O", "deprotonation_enthalpy_kcal_per_mol": 318.1}
{"ion_formed": "O=C([O-])c1cccc(OP(=O)(O)O)c1", "atom": "O", "deprotonation_enthalpy_kcal_per_mol": 332.5}

### Nc1nc2ccc(O)cc2[nH]1

{"ion_formed": "Nc1nc2ccc(O)cc2[n-]1", "atom": "N", "deprotonation_enthalpy_kcal_per_mol": 340.0}
{"ion_formed": "Nc1nc2ccc([O-])cc2[nH]1", "atom": "O", "deprotonation_enthalpy_kcal_per_mol": 350.6}
{"ion_formed": "[NH-]c1nc2ccc(O)cc2[nH]1", "atom": "N", "deprotonation_enthalpy_kcal_per_mol": 350.8}

### COC=CB(O)O

{"ion_formed": "COC=CB([O-])O", "atom": "O", "deprotonation_enthalpy_kcal_per_mol": 358.2}

### COCC1NC(=O)C1c1ccc(C(F)(F)F)cc1

{"ion_formed": "COCC1NC(=O)[C-]1c1ccc(C(F)(F)F)cc1", "atom": "C", "deprotonation_enthalpy_kcal_per_mol": 344.6}
{"ion_formed": "COCC1[N-]C(=O)C1c1ccc(C(F)(F)F)cc1", "atom": "N", "deprotonation_enthalpy_kcal_per_mol": 345.8}